Conformers of COC(CF)(CC1CC1)OC, calculated (isolated molecules, atoms numbered as in the SMILES, hydrogens last, ±0.4 kJ/mol):

{"conformer": "1", "shape": "C1-O2-C3-C4 53°; O2-C3-C4-F5 56°; O2-C3-C6-C7 176°; C3-C6-C7-C8 91°; O2-C3-O10-C11 -60°", "relative_energy_kj_per_mol": 0.0}
{"conformer": "2", "shape": "C1-O2-C3-C4 53°; O2-C3-C4-F5 61°; O2-C3-C6-C7 -173°; C3-C6-C7-C8 -150°; O2-C3-O10-C11 -52°", "relative_energy_kj_per_mol": 7.6}
{"conformer": "3", "shape": "C1-O2-C3-C4 -178°; O2-C3-C4-F5 -55°; O2-C3-C6-C7 -53°; C3-C6-C7-C8 -166°; O2-C3-O10-C11 56°", "relative_energy_kj_per_mol": 10.8}
{"conformer": "4", "shape": "C1-O2-C3-C4 -175°; O2-C3-C4-F5 -172°; O2-C3-C6-C7 92°; C3-C6-C7-C8 90°; O2-C3-O10-C11 62°", "relative_energy_kj_per_mol": 13.6}
{"conformer": "5", "shape": "C1-O2-C3-C4 -178°; O2-C3-C4-F5 -49°; O2-C3-C6-C7 -163°; C3-C6-C7-C8 -148°; O2-C3-O10-C11 60°", "relative_energy_kj_per_mol": 15.6}